Conformers of C#C[C@H]1CCN(C(C)(C)C)C1 (calculated, gas phase, atoms numbered as in the SMILES, hydrogens last, ±0.1 kcal/mol):

| conformer | shape | ΔE (kcal/mol) |
| --- | --- | --- |
| 1 | C5-N6-C7-C8 64° | 0.00 |
| 2 | C5-N6-C7-C8 -61° | 0.74 |